Reaction thermochemistry, computed (gas phase, 298.15 K, ±0.6 kcal/mol)

| reaction | ΔH (kcal/mol) |
| --- | --- |
| CSCC(=O)C(C)O = CSCC(=O)C(C)=O + [H][H] (hydrogen) | 18.2 |
| COC(C)(O)C(=O)CSC = CSCC(=O)C(C)=O + CO (methanol) | 10.7 |
| NCCC(O)(O)C(=O)CF = NCCC(=O)C(=O)CF + O (water) | 9.9 |
| CCC(=O)C(=O)CF + CN (methylamine) = NCCC(=O)C(=O)CF + C (methane) | -5.3 |
| O=CCC(=O)C(=O)C=O + [H][H] (hydrogen) = O=CCC(=O)C(=O)CO | -27.7 |
| CN=C(CO)C(=O)CC=O + O (water) = O=CCC(=O)C(=O)CO + CN (methylamine) | 3.5 |
| C#CCC(=NO)C(=O)O + O (water) = C#CCC(=O)C(=O)O + NO (hydroxylamine) | 13.2 |
| C#CCC(O)C(=O)O = C#CCC(=O)C(=O)O + [H][H] (hydrogen) | 21.5 |
| C=C(C)CC(O)(OC)C(=O)O = C=C(C)CC(=O)C(=O)O + CO (methanol) | 11.4 |
| C=C(C)CC(O)(O)C(=O)O = C=C(C)CC(=O)C(=O)O + O (water) | 7.8 |
| CC#CCC=O + O=C=O (carbon dioxide) = CC#CCC(=O)C(=O)O | 7.2 |
| CC#CCC(O)(C#N)C(=O)O = CC#CCC(=O)C(=O)O + C#N (hydrogen cyanide) | 12.8 |
| COC(O)(CP(C)C)C(=O)O = CP(C)CC(=O)C(=O)O + CO (methanol) | 10.8 |
| COC(=O)C(=O)CP(C)C + O (water) = CP(C)CC(=O)C(=O)O + CO (methanol) | 2.6 |
| N#CCC(O)(C#N)C(=O)O = N#CCC(=O)C(=O)O + C#N (hydrogen cyanide) | 12.6 |
| N#CCC(=NO)C(=O)O + O (water) = N#CCC(=O)C(=O)O + NO (hydroxylamine) | 14.4 |